Conformers of CC(=O)N[C@H]1C[C@@H](CN)CC[C@H]1OC(C)=O, computed (gas phase, atoms numbered as in the SMILES, hydrogens last, ±0.4 kJ/mol)

conformer,shape,energy above the lowest (kJ/mol)
1,C1-C2-N4-C5 -176°; C2-N4-C5-C6 85°; C6-C7-C8-N9 -174°; C7-C8-N9-H27 -173°; C11-C12-O13-C14 -80°; N4 on C5 equatorial; C8 on C7 equatorial; O13 on C12 axial,0.0
2,C1-C2-N4-C5 -175°; C2-N4-C5-C6 85°; C6-C7-C8-N9 -62°; C7-C8-N9-H27 61°; C11-C12-O13-C14 -80°; N4 on C5 equatorial; C8 on C7 equatorial; O13 on C12 axial,0.4
3,C1-C2-N4-C5 175°; C2-N4-C5-C6 155°; C6-C7-C8-N9 -61°; C7-C8-N9-H27 -69°; C11-C12-O13-C14 -82°; N4 on C5 equatorial; C8 on C7 equatorial; O13 on C12 axial,1.1
4,C1-C2-N4-C5 -173°; C2-N4-C5-C6 90°; C6-C7-C8-N9 -61°; C7-C8-N9-H27 176°; C11-C12-O13-C14 -81°; N4 on C5 equatorial; C8 on C7 equatorial; O13 on C12 axial,1.4
5,C1-C2-N4-C5 175°; C2-N4-C5-C6 154°; C6-C7-C8-N9 64°; C7-C8-N9-H27 77°; C11-C12-O13-C14 -81°; N4 on C5 equatorial; C8 on C7 equatorial; O13 on C12 axial,2.5